Computed enthalpies of isomers of C5H4FNO2 (isolated molecules, 298.15 K, ±0.8 kJ/mol)

isomer	enthalpy above the lowest of these (kJ/mol)
N#C[C@H]1C(=O)OC[C@H]1F	4
N#C[C@H]1C(=O)OC[C@@H]1F	0